Conformers (computed, isolated molecules, atoms numbered as in the SMILES, hydrogens last, machine-learned potential, ±0.1 kcal/mol)

N[C@H](O/N=C\c1snc(Sc2cnns2)c1C(=O)O)C(F)(F)F:

{"conformer": "1", "shape": "H24-N1-C2-O3 54°; N1-C2-O3-N4 70°; C2-O3-N4-C5 -178°; N4-C5-C6-S7 -1°; N8-C9-S10-C11 2°", "relative_energy_kcal_per_mol": 0.00}
{"conformer": "2", "shape": "H24-N1-C2-O3 -69°; N1-C2-O3-N4 72°; C2-O3-N4-C5 -177°; N4-C5-C6-S7 0°; N8-C9-S10-C11 2°", "relative_energy_kcal_per_mol": 0.01}
{"conformer": "3", "shape": "H24-N1-C2-O3 -66°; N1-C2-O3-N4 143°; C2-O3-N4-C5 169°; N4-C5-C6-S7 0°; N8-C9-S10-C11 -1°", "relative_energy_kcal_per_mol": 0.63}
{"conformer": "4", "shape": "H24-N1-C2-O3 -68°; N1-C2-O3-N4 156°; C2-O3-N4-C5 178°; N4-C5-C6-S7 139°; N8-C9-S10-C11 -101°", "relative_energy_kcal_per_mol": 6.96}
{"conformer": "5", "shape": "H24-N1-C2-O3 -74°; N1-C2-O3-N4 65°; C2-O3-N4-C5 -168°; N4-C5-C6-S7 -139°; N8-C9-S10-C11 106°", "relative_energy_kcal_per_mol": 7.40}

N[C@H](Oc1ccccc1)c1cc(C(F)(F)F)ccn1:

{"conformer": "1", "shape": "H20-N1-C2-O3 60°; N1-C2-O3-C4 169°; C2-O3-C4-C5 0°; N1-C2-C10-C11 82°; C11-C12-C13-F14 -26°", "relative_energy_kcal_per_mol": 0.00}
{"conformer": "2", "shape": "H20-N1-C2-O3 60°; N1-C2-O3-C4 169°; C2-O3-C4-C5 -2°; N1-C2-C10-C11 82°; C11-C12-C13-F14 147°", "relative_energy_kcal_per_mol": 0.01}
{"conformer": "3", "shape": "H20-N1-C2-O3 71°; N1-C2-O3-C4 172°; C2-O3-C4-C5 -73°; N1-C2-C10-C11 -144°; C11-C12-C13-F14 -89°", "relative_energy_kcal_per_mol": 0.79}
{"conformer": "4", "shape": "H20-N1-C2-O3 71°; N1-C2-O3-C4 169°; C2-O3-C4-C5 -72°; N1-C2-C10-C11 -146°; C11-C12-C13-F14 -147°", "relative_energy_kcal_per_mol": 0.88}
{"conformer": "5", "shape": "H20-N1-C2-O3 -82°; N1-C2-O3-C4 -66°; C2-O3-C4-C5 -173°; N1-C2-C10-C11 157°; C11-C12-C13-F14 -96°; hydrogen bond N1-H···N19 2.18 Å", "relative_energy_kcal_per_mol": 1.85}

N[C@](S)(Br)/C(=N/O)c1nc(Br)nnc1F:

{"conformer": "1", "shape": "H16-N1-C2-S3 52°; N1-C2-S3-H18 60°; N1-C2-C5-N6 -111°; C5-N6-O7-H19 176°; C2-C5-C8-N9 -55°; hydrogen bond N1-H···N9 2.20 Å", "relative_energy_kcal_per_mol": 0.00}
{"conformer": "2", "shape": "H16-N1-C2-S3 -174°; N1-C2-S3-H18 56°; N1-C2-C5-N6 12°; C5-N6-O7-H19 178°; C2-C5-C8-N9 -86°", "relative_energy_kcal_per_mol": 0.87}
{"conformer": "3", "shape": "H16-N1-C2-S3 -168°; N1-C2-S3-H18 -159°; N1-C2-C5-N6 26°; C5-N6-O7-H19 177°; C2-C5-C8-N9 -59°", "relative_energy_kcal_per_mol": 2.02}
{"conformer": "4", "shape": "H16-N1-C2-S3 37°; N1-C2-S3-H18 -179°; N1-C2-C5-N6 -19°; C5-N6-O7-H19 -177°; C2-C5-C8-N9 60°", "relative_energy_kcal_per_mol": 3.44}
{"conformer": "5", "shape": "H16-N1-C2-S3 45°; N1-C2-S3-H18 60°; N1-C2-C5-N6 -158°; C5-N6-O7-H19 -178°; C2-C5-C8-N9 53°", "relative_energy_kcal_per_mol": 3.59}